## Computed enthalpies of isomers (isolated molecules, 298.15 K)

### C15H19NO (±1.1 kJ/mol)

isomer: relative enthalpy (kJ/mol)
- C=CO[C@@H](/C=C\C1CCC1)c1ccc(N)cc1: 5
- C=CO[C@@H](/C=C/C1CCC1)c1ccc(N)cc1: 0

### C10H15NO (±2 kJ/mol)

- C=CC/C=C\N[C@@H](C=C)[C@@H]1CO1: 127
- C=CC(C=C)N/C=C\CC(C)=O: 0

### C5H8F3NOS (±2 kJ/mol)

- FC(F)(F)N1CCO[C@@H](S)C1: 88
- FC(F)(F)O[C@@H]1NCCCS1: 65
- CC(=O)NCSCC(F)(F)F: 0
- FC(F)(F)[C@@H]1CN(S)CCO1: 138

### C6H13OP (±0.8 kJ/mol)

- COC/C=C\P(C)C: 6
- COC/C=C/P(C)C: 0

### C11H20O2 (±1 kJ/mol)

- CO[C@@H]1CCC[C@H]1C(C)(C)CC=O: 0
- CO[C@@H]1CCC[C@@H]1C(C)(C)CC=O: 3

### C11H13FO2 (±3 kJ/mol)

- CC(=O)CCOCc1ccc(F)cc1: 119
- Cc1ccc([C@@H](CCF)C(=O)O)cc1: 0
- COC/C=C(\O)Cc1ccc(F)cc1: 162
- CCC[C@@H](C(=O)O)c1ccc(F)cc1: 3